# Computed deprotonation enthalpies (gas phase, 298.15 K, machine-learned potential, ±2 kJ/mol)

## OOCC=CC(F)(F)F

ion formed,atom,deprotonation enthalpy (kJ/mol)
[O-]OCC=CC(F)(F)F,O,1499.4

## COCC(C)C(=O)OC

ion formed,atom,deprotonation enthalpy (kJ/mol)
COC[C-](C)C(=O)OC,C,1530.1

## NC(=O)NOC(F)(F)F

ion formed,atom,deprotonation enthalpy (kJ/mol)
NC(=O)[N-]OC(F)(F)F,N,1420.6
[NH-]C(=O)NOC(F)(F)F,N,1459.2

## C=CC(C)CC(C)=O

ion formed,atom,deprotonation enthalpy (kJ/mol)
C=CC(C)[CH-]C(C)=O,C,1519.8
C=CC(C)CC([CH2-])=O,C,1526.3

## OB(O)c1ccoc1

ion formed,atom,deprotonation enthalpy (kJ/mol)
[O-]B(O)c1ccoc1,O,1478.3